Proton affinities (computed, isolated molecules, 298.15 K, ±0.4 kcal/mol)

pyruvic acid (CC(=O)C(=O)O)

{"ion_formed": "CC(=O)C(O)=[OH+]", "atom": "O", "proton_affinity_kcal_per_mol": 183.4}
{"ion_formed": "CC(=[OH+])C(=O)O", "atom": "O", "proton_affinity_kcal_per_mol": 183.3}
{"ion_formed": "CC(=O)C(=O)[OH2+]", "atom": "O", "proton_affinity_kcal_per_mol": 165.8}

CC(=O)C(C)=O

{"ion_formed": "CC(=O)C(C)=[OH+]", "atom": "O", "proton_affinity_kcal_per_mol": 188.5}